## Calculated geometry (isolated molecules, Å, at the energy minimum)

### C=C(/C=C\C(F)F)C(=O)OC, C7H8F2O2

Rotational constants (GHz): 2.692, 0.474, 0.443

19
C=C(/C=C\C(F)F)C(=O)OC
C -3.5830 -0.0734 0.0319
C 2.3243 0.8234 0.3743
H 2.0495 -1.2509 0.9484
F 3.5341 -1.0583 -0.3621
O -2.2367 -0.4457 -0.2863
F 3.6998 -0.4648 1.7318
H -3.6647 0.1789 1.0857
C -1.3314 0.5123 -0.0509
C 0.0601 0.1045 -0.4055
H -3.8876 0.7821 -0.5644
H -4.1860 -0.9419 -0.2042
C 2.8307 -0.5389 0.6903
H -0.5073 -1.7260 -1.2763
C 0.2996 -1.0467 -1.0497
H 3.0221 1.6264 0.5684
H 1.2961 -1.3025 -1.3792
O -1.6103 1.5982 0.3958
H 0.7984 2.1292 -0.1782
C 1.0925 1.0941 -0.0698

### C=C(/C=C/C(F)F)C1CC1, C8H10F2

Rotational constants (GHz): 2.539, 0.601, 0.544

20
C=C(/C=C/C(F)F)C1CC1
H 1.3461 -2.4228 1.4919
H 1.0748 -1.8187 -0.9092
H -0.3077 -3.1807 1.5097
H 1.9236 1.2825 1.9207
F -0.7496 2.0901 -3.1755
H -0.5731 -2.5993 -0.9334
C 0.3441 -2.4295 1.0918
C 1.4054 0.3382 1.8260
C -0.7501 1.1978 -1.0149
H -0.4880 3.2645 -1.5891
C 0.1235 1.2708 -0.0055
C 0.4640 0.1632 0.8873
H -1.3406 -1.0388 0.8315
H 0.6300 2.2122 0.1835
C -0.2680 -1.1175 0.7059
H -1.2766 0.2847 -1.2589
C -1.0409 2.3704 -1.8737
C 0.1825 -2.0828 -0.3616
H 1.6716 -0.4515 2.5126
F -2.3707 2.6672 -1.8393

### C=C(/C=C/C(F)F)CC(=O)O, C7H8F2O2

Rotational constants (GHz): 1.545, 0.610, 0.503

19
C=C(/C=C/C(F)F)CC(=O)O
O -1.6004 -2.2256 -0.2759
H 0.8765 -0.0417 1.4465
C 0.0080 0.0206 -1.2094
C -0.3337 -2.0710 0.1521
H 1.5275 -1.3087 -0.4645
C 0.5006 0.9000 1.0665
O 0.0496 -2.4770 1.2170
H -0.8289 1.2934 -2.6685
H -0.5127 -0.4482 -3.2040
H -2.0708 -2.6861 0.4306
F -0.2941 1.7321 3.1011
C 0.0503 1.0583 -0.1831
C 0.5184 -1.3548 -0.8686
H 0.5318 -1.9630 -1.7723
H -0.3213 2.0325 -0.4845
F 1.7433 2.2433 2.5196
C -0.4686 0.3027 -2.4288
C 0.4913 2.0298 2.0294
H 0.1332 2.9633 1.5970

### C=C(/C=C\C(F)F)CC(=O)O, C7H8F2O2

Rotational constants (GHz): 1.790, 0.652, 0.556

19
C=C(/C=C\C(F)F)CC(=O)O
H 1.5585 -0.1436 -1.1774
H -0.3182 0.6669 2.5173
C -0.9412 -0.8923 -0.4941
H -0.6540 3.7418 0.8284
F 1.2707 -0.2375 -3.1469
O -0.9921 2.9696 1.2997
C 1.0990 -0.7928 -1.9171
C 0.7648 -1.3253 1.2240
H -0.9314 -1.2787 -2.5645
C -0.3541 -1.0250 -1.6857
C -0.7347 0.6298 1.5098
H 1.2587 -1.0820 2.1550
H -1.8208 0.6308 1.6139
C -0.2447 -0.5796 0.7672
F 1.7794 -1.9801 -1.9339
C -0.3268 1.9050 0.8119
O 0.4994 1.9925 -0.0568
H 1.1063 -2.1955 0.6823
H -2.0189 -1.0040 -0.4331

### C=C(/C=C/C(F)F)CF, C6H7F3

Rotational constants (GHz): 2.802, 0.755, 0.674

16
C=C(/C=C/C(F)F)CF
C 0.7972 0.6133 -0.7631
H -2.1311 -2.0017 0.0144
H 0.8495 0.2255 -2.8884
F 1.2398 2.1343 -2.4812
F -0.4165 1.4849 1.8951
H -0.7316 -0.2434 2.8724
C -0.7675 -0.5712 0.7610
H -2.1927 -1.7003 1.8373
C -1.7520 -1.4722 0.8774
H 0.8489 -0.0578 2.0769
H 1.2266 1.2206 0.0222
C -0.1806 -0.2703 -0.5417
H -0.5845 -0.8250 -1.3824
F 2.6739 0.5273 -2.1516
C -0.2240 0.1104 1.9775
C 1.3445 0.8256 -2.1258

### C=C(/C=C/C(F)F)Oc1ccccc1, C11H10F2O

Rotational constants (GHz): 1.857, 0.252, 0.251

24
C=C(/C=C/C(F)F)Oc1ccccc1
C 2.4322 -3.3435 1.6283
H 2.9760 -0.7991 1.0277
H -0.6247 0.0291 -2.4793
C 1.5230 -2.3151 1.0665
C -1.0568 0.5145 -0.4451
H 0.5039 -2.6177 0.8698
H -3.6260 3.0291 -1.8084
C 1.9490 -1.0742 0.8215
H 0.9560 2.0115 -0.3497
C -1.2191 0.6412 -1.8164
C 1.5753 1.2244 0.0489
H -3.3162 2.7757 0.6330
F 2.5096 -4.4161 0.7927
H -2.2884 1.6557 -3.3710
H 2.6086 1.4375 0.2705
O -0.1697 -0.4274 0.0473
C -2.1500 1.5521 -2.3043
C 1.1118 -0.0110 0.2798
C -2.7280 2.1826 -0.0525
H -1.6478 1.1458 1.5075
F 1.9405 -3.8139 2.8082
H 3.4434 -2.9796 1.8052
C -2.9029 2.3238 -1.4253
C -1.7998 1.2748 0.4455